**Bond strengths, computed (gas phase, 298.15 K, from a machine-learned potential, ±0.02 eV)**

CC(=O)Oc1nc2ccc(C(C)=O)cc2[nH]1

bond	radicals formed	bond dissociation enthalpy (eV)
C-C	[CH3] (methyl radical) + CC(=O)c1ccc2nc(O[C]=O)[nH]c2c1	4.175
C-O	C[C]=O (acetyl radical) + CC(=O)c1ccc2nc([O])[nH]c2c1	2.963
C-O	CC([O])=O + CC(=O)c1ccc2n[c][nH]c2c1	4.621
C-C	CC(=O)Oc1nc2cc[c]cc2[nH]1 + C[C]=O (acetyl radical)	4.312
C-C	CC(=O)Oc1nc2ccc([C]=O)cc2[nH]1 + [CH3] (methyl radical)	3.678
C-H	[CH2]C(=O)Oc1nc2ccc(C(C)=O)cc2[nH]1 + [H] (hydrogen atom)	4.256
C-H	CC(=O)Oc1nc2[c]cc(C(C)=O)cc2[nH]1 + [H] (hydrogen atom)	4.981
C-H	CC(=O)Oc1nc2c[c]c(C(C)=O)cc2[nH]1 + [H] (hydrogen atom)	4.864
C-H	[CH2]C(=O)c1ccc2nc(OC(C)=O)[nH]c2c1 + [H] (hydrogen atom)	4.198
C-H	CC(=O)Oc1nc2ccc(C(C)=O)[c]c2[nH]1 + [H] (hydrogen atom)	4.915
N-H	CC(=O)OC1=Nc2ccc(C(C)=O)cc2[N]1 + [H] (hydrogen atom)	4.372

C#CCN(C)C(=O)CSC

bond	radicals formed	bond dissociation enthalpy (eV)
C-C	[C]#C + [CH2]N(C)C(=O)CSC	5.031
C-N	C#C[CH2] + C[N]C(=O)CSC	3.321
C-N	C#CC[N]C(=O)CSC + [CH3] (methyl radical)	3.906
C-N	C#CC[N]C + CSC[C]=O	3.992
C-C	C#CCN(C)[C]=O + [CH2]SC	3.402
C-S	C#CCN(C)C([CH2])=O + C[S]	3.052
C-S	C#CCN(C)C(=O)C[S] + [CH3] (methyl radical)	3.272
C-H	[C]#CCN(C)C(=O)CSC + [H] (hydrogen atom)	5.775
C-H	C#C[CH]N(C)C(=O)CSC + [H] (hydrogen atom)	3.569
C-H	C#CCN([CH2])C(=O)CSC + [H] (hydrogen atom)	4.067
C-H	C#CCN(C)C(=O)[CH]SC + [H] (hydrogen atom)	3.811
C-H	C#CCN(C)C(=O)CS[CH2] + [H] (hydrogen atom)	4.099